Conformers, calculated (gas phase, atoms numbered as in the SMILES, hydrogens last, machine-learned potential, ±0.1 kcal/mol):

**C=C[C@H](C#CC)O/C=C/C#CC**

conformer,shape,energy above the lowest (kcal/mol)
1,C1-C2-C3-C4 -6°; C2-C3-O7-C8 -162°; C3-O7-C8-C9 -4°,0.00
2,C1-C2-C3-C4 -117°; C2-C3-O7-C8 -167°; C3-O7-C8-C9 -3°,0.28
3,C1-C2-C3-C4 -3°; C2-C3-O7-C8 66°; C3-O7-C8-C9 -180°,0.65
4,C1-C2-C3-C4 133°; C2-C3-O7-C8 73°; C3-O7-C8-C9 -174°,1.27
5,C1-C2-C3-C4 -14°; C2-C3-O7-C8 67°; C3-O7-C8-C9 1°,1.41

**C=C[C@H](C#CC)O/C=C\C#CC**

conformer,shape,energy above the lowest (kcal/mol)
1,C1-C2-C3-C4 -3°; C2-C3-O7-C8 67°; C3-O7-C8-C9 -174°,0.00
2,C1-C2-C3-C4 -4°; C2-C3-O7-C8 67°; C3-O7-C8-C9 -170°,0.03
3,C1-C2-C3-C4 -7°; C2-C3-O7-C8 -170°; C3-O7-C8-C9 178°,0.40
4,C1-C2-C3-C4 135°; C2-C3-O7-C8 74°; C3-O7-C8-C9 -165°,0.45
5,C1-C2-C3-C4 125°; C2-C3-O7-C8 -174°; C3-O7-C8-C9 173°,0.51

**C=C[C@H](C#CC)O/C=C/C(=C)C**

conformer,shape,energy above the lowest (kcal/mol)
1,C1-C2-C3-C4 -117°; C2-C3-O7-C8 -167°; C3-O7-C8-C9 -2°; C8-C9-C10-C11 180°,0.00
2,C1-C2-C3-C4 -117°; C2-C3-O7-C8 -167°; C3-O7-C8-C9 -2°; C8-C9-C10-C11 180°,0.03
3,C1-C2-C3-C4 134°; C2-C3-O7-C8 72°; C3-O7-C8-C9 -173°; C8-C9-C10-C11 180°,0.88
4,C1-C2-C3-C4 -112°; C2-C3-O7-C8 -78°; C3-O7-C8-C9 1°; C8-C9-C10-C11 180°,1.14
5,C1-C2-C3-C4 -14°; C2-C3-O7-C8 67°; C3-O7-C8-C9 1°; C8-C9-C10-C11 179°,1.15

**C=C[C@H](C#CC)O/C=C/C(=O)OC**

conformer,shape,energy above the lowest (kcal/mol)
1,C1-C2-C3-C4 125°; C2-C3-O7-C8 -166°; C3-O7-C8-C9 -2°; C8-C9-C10-O11 0°; C9-C10-O12-C13 180°,0.00
2,C1-C2-C3-C4 -6°; C2-C3-O7-C8 -163°; C3-O7-C8-C9 -2°; C8-C9-C10-O11 -179°; C9-C10-O12-C13 -180°,0.10
3,C1-C2-C3-C4 -2°; C2-C3-O7-C8 66°; C3-O7-C8-C9 178°; C8-C9-C10-O11 -1°; C9-C10-O12-C13 -180°,0.22
4,C1-C2-C3-C4 -114°; C2-C3-O7-C8 -78°; C3-O7-C8-C9 0°; C8-C9-C10-O11 -1°; C9-C10-O12-C13 180°,0.83
5,C1-C2-C3-C4 -120°; C2-C3-O7-C8 -176°; C3-O7-C8-C9 -176°; C8-C9-C10-O11 2°; C9-C10-O12-C13 -180°,0.98

**C=C[C@H](C#CC)O/C=C/C(C)=O**

conformer,shape,energy above the lowest (kcal/mol)
1,C1-C2-C3-C4 -6°; C2-C3-O7-C8 -163°; C3-O7-C8-C9 -2°; C8-C9-C10-C11 -180°,0.00
2,C1-C2-C3-C4 -118°; C2-C3-O7-C8 -167°; C3-O7-C8-C9 -1°; C8-C9-C10-C11 1°,0.20
3,C1-C2-C3-C4 -118°; C2-C3-O7-C8 -167°; C3-O7-C8-C9 -2°; C8-C9-C10-C11 177°,0.30
4,C1-C2-C3-C4 -2°; C2-C3-O7-C8 67°; C3-O7-C8-C9 -180°; C8-C9-C10-C11 0°,0.61
5,C1-C2-C3-C4 -3°; C2-C3-O7-C8 66°; C3-O7-C8-C9 -179°; C8-C9-C10-C11 0°,0.61

**C=C[C@H](C#CC)O/C=C/C(N)=O**

conformer,shape,energy above the lowest (kcal/mol)
1,C1-C2-C3-C4 125°; C2-C3-O7-C8 -165°; C3-O7-C8-C9 -3°; C8-C9-C10-N11 -180°; C9-C10-N11-H22 -8°,0.00
2,C1-C2-C3-C4 -6°; C2-C3-O7-C8 -169°; C3-O7-C8-C9 -177°; C8-C9-C10-N11 -179°; C9-C10-N11-H22 0°,0.37
3,C1-C2-C3-C4 -119°; C2-C3-O7-C8 -176°; C3-O7-C8-C9 -178°; C8-C9-C10-N11 -178°; C9-C10-N11-H22 171°,0.71
4,C1-C2-C3-C4 -14°; C2-C3-O7-C8 66°; C3-O7-C8-C9 1°; C8-C9-C10-N11 -180°; C9-C10-N11-H22 2°,0.79
5,C1-C2-C3-C4 -15°; C2-C3-O7-C8 66°; C3-O7-C8-C9 1°; C8-C9-C10-N11 -180°; C9-C10-N11-H22 179°,0.82